Geometry and vibrations (calculated, isolated molecules, Å, at the energy minimum):

O=[N+]([O-])c1nc([N+](=O)[O-])n(/C=C/n2nnnc2Br)c1NC(F)(F)F, C7H3BrF3N9O4:

27
O=[N+]([O-])c1nc([N+](=O)[O-])n(/C=C/n2nnnc2Br)c1NC(F)(F)F C7H3BrF3N9O4
O 3.089 -0.506 2.682
N 2.503 -1.584 2.550
O 2.790 -2.620 3.107
C 1.385 -1.578 1.643
N 0.801 -2.720 1.218
C -0.126 -2.305 0.411
N -1.036 -3.197 -0.280
O -0.794 -4.382 -0.226
O -1.977 -2.665 -0.860
N -0.183 -0.941 0.266
C -0.999 -0.168 -0.612
C -0.403 0.584 -1.531
N -1.129 1.426 -2.377
N -2.473 1.578 -2.290
N -2.807 2.412 -3.208
N -1.722 2.835 -3.921
C -0.705 2.214 -3.389
Br 1.057 2.361 -3.913
C 0.808 -0.457 1.091
N 1.111 0.897 1.212
C 0.250 1.662 2.047
F 0.215 1.222 3.309
F -0.998 1.630 1.591
F 0.679 2.912 2.066
H -2.063 -0.207 -0.463
H 0.665 0.613 -1.679
H 2.062 0.984 1.557

Harmonic vibrations (cm^-1): 11, 25, 29, 34, 39, 52, 59, 81, 97, 104, 137, 151, 189, 201, 214, 229, 285, 309, 326, 337, 360, 367, 384, 401, 437, 483, 511, 539, 576, 584, 638, 641, 682, 695, 712, 714, 753, 760, 776, 794, 830, 832, 847, 872, 920, 941, 962, 984, 1057, 1092, 1112, 1185, 1262, 1263, 1276, 1292, 1297, 1320, 1336, 1342, 1358, 1382, 1431, 1453, 1462, 1480, 1506, 1555, 1606, 1618, 1640, 1735, 3232, 3266, 3501
Zero-point energy: 4.027 eV
Entropy at 298.15 K (vibrations below 60 cm^-1 counted as 60): 642.2 J/(mol K)
Rotational constants (GHz): 0.259, 0.120, 0.105

COc1coc(CCO)c1, C7H10O3:

20
COc1coc(CCO)c1 C7H10O3
C 0.475 2.058 3.059
O 0.048 2.267 1.725
C -0.091 1.128 1.017
C 0.122 -0.162 1.387
O -0.156 -0.987 0.322
C -0.544 -0.193 -0.719
C -0.858 -0.878 -1.998
C 0.328 -1.663 -2.554
O 0.627 -2.813 -1.788
C -0.521 1.110 -0.348
H 0.546 3.037 3.519
H 1.450 1.569 3.078
H -0.249 1.446 3.601
H 0.439 -0.642 2.292
H -1.158 -0.115 -2.717
H -1.697 -1.563 -1.866
H 0.089 -2.022 -3.553
H 1.199 -1.004 -2.628
H 0.721 -2.536 -0.872
H -0.772 1.962 -0.955

Harmonic vibrations (cm^-1): 39, 83, 123, 154, 212, 220, 293, 312, 391, 425, 445, 509, 612, 631, 690, 693, 719, 808, 867, 939, 954, 995, 1064, 1078, 1101, 1145, 1178, 1186, 1204, 1222, 1228, 1270, 1330, 1372, 1390, 1437, 1442, 1468, 1480, 1501, 1517, 1520, 1610, 1676, 3012, 3018, 3048, 3084, 3104, 3105, 3165, 3270, 3302, 3815
Zero-point energy: 4.491 eV
Entropy at 298.15 K (vibrations below 60 cm^-1 counted as 60): 408.6 J/(mol K)
Rotational constants (GHz): 4.054, 0.658, 0.595

COP(=O)(OC)Oc1ccccc1, C8H11O4P:

24
COP(=O)(OC)Oc1ccccc1 C8H11O4P
C -3.110 -0.031 0.887
O -1.983 0.316 0.069
P -0.733 0.972 0.746
O -0.358 0.445 2.052
O -1.064 2.505 0.710
C -0.228 3.403 1.456
O 0.355 0.859 -0.397
C 0.913 -0.365 -0.758
C 1.552 -1.168 0.176
C 2.129 -2.359 -0.257
C 2.071 -2.729 -1.596
C 1.429 -1.905 -2.514
C 0.844 -0.715 -2.098
H -3.677 0.865 1.130
H -2.774 -0.521 1.797
H -3.719 -0.706 0.297
H -0.736 4.361 1.459
H 0.739 3.498 0.967
H -0.099 3.036 2.471
H 1.578 -0.868 1.212
H 2.627 -2.995 0.460
H 2.524 -3.654 -1.922
H 1.381 -2.187 -3.556
H 0.338 -0.058 -2.789

Harmonic vibrations (cm^-1): 19, 34, 51, 80, 101, 103, 122, 194, 212, 245, 293, 312, 402, 419, 431, 495, 509, 549, 587, 624, 702, 753, 780, 819, 846, 886, 927, 977, 986, 1004, 1023, 1046, 1095, 1100, 1116, 1172, 1186, 1192, 1193, 1218, 1221, 1249, 1311, 1318, 1352, 1483, 1487, 1490, 1509, 1510, 1518, 1518, 1530, 1641, 1647, 3057, 3058, 3142, 3144, 3172, 3173, 3186, 3196, 3207, 3215, 3222
Zero-point energy: 5.106 eV
Entropy at 298.15 K (vibrations below 60 cm^-1 counted as 60): 490.6 J/(mol K)
Rotational constants (GHz): 1.413, 0.439, 0.415

C=C(/C=C/c1ccc(F)cc1)P(C)C, C12H14FP:

28
C=C(/C=C/c1ccc(F)cc1)P(C)C C12H14FP
C 0.511 -0.679 3.075
C 0.248 -0.873 1.770
C 0.002 0.290 0.918
C -0.468 0.247 -0.341
C -0.721 1.406 -1.199
C -1.529 1.249 -2.329
C -1.819 2.318 -3.168
C -1.278 3.553 -2.868
F -1.544 4.595 -3.673
C -0.459 3.751 -1.769
C -0.184 2.674 -0.941
P 0.108 -2.531 1.006
C 0.617 -3.621 2.387
C 1.678 -2.541 0.043
H 0.694 -1.491 3.762
H 0.532 0.324 3.485
H 0.209 1.252 1.378
H -0.730 -0.716 -0.767
H -1.944 0.275 -2.549
H -2.449 2.204 -4.037
H -0.044 4.730 -1.581
H 0.470 2.819 -0.093
H -0.153 -3.638 3.156
H 0.715 -4.631 1.991
H 1.567 -3.322 2.829
H 1.633 -1.796 -0.749
H 1.802 -3.521 -0.416
H 2.536 -2.329 0.681

Harmonic vibrations (cm^-1): 24, 42, 62, 79, 128, 165, 185, 188, 210, 238, 261, 277, 314, 368, 402, 416, 421, 458, 502, 555, 571, 635, 651, 688, 699, 730, 733, 798, 826, 830, 840, 872, 882, 890, 913, 924, 957, 967, 975, 991, 996, 1032, 1113, 1178, 1222, 1263, 1273, 1291, 1314, 1322, 1327, 1329, 1348, 1434, 1449, 1466, 1472, 1478, 1485, 1550, 1619, 1635, 1656, 1677, 3029, 3032, 3118, 3119, 3130, 3136, 3136, 3138, 3146, 3183, 3194, 3216, 3217, 3238
Zero-point energy: 6.114 eV
Entropy at 298.15 K (vibrations below 60 cm^-1 counted as 60): 506.0 J/(mol K)
Rotational constants (GHz): 1.879, 0.217, 0.204

CN[C@H]1CC[C@H](C(=O)O)C[C@H]1C=O, C9H15NO3:

28
CN[C@H]1CC[C@H](C(=O)O)C[C@H]1C=O C9H15NO3
C 0.987 -3.315 0.524
N -0.154 -2.427 0.689
C -0.041 -1.182 -0.058
C -1.404 -0.512 -0.161
C -1.327 0.782 -0.961
C -0.312 1.747 -0.332
C -0.217 2.988 -1.177
O 0.690 3.279 -1.913
O -1.316 3.765 -1.046
C 1.054 1.088 -0.183
C 0.970 -0.222 0.593
C 0.667 -0.015 2.060
O 0.567 1.071 2.583
H 1.266 -3.469 -0.527
H 1.856 -2.916 1.045
H 0.757 -4.281 0.967
H -0.993 -2.905 0.389
H 0.322 -1.369 -1.083
H -1.781 -0.309 0.845
H -2.108 -1.199 -0.636
H -1.017 0.559 -1.986
H -2.306 1.256 -1.012
H -0.685 2.047 0.649
H -1.183 4.518 -1.636
H 1.462 0.894 -1.176
H 1.738 1.771 0.318
H 1.954 -0.706 0.574
H 0.554 -0.936 2.651

Harmonic vibrations (cm^-1): 32, 52, 67, 85, 116, 162, 191, 209, 239, 271, 282, 310, 352, 423, 456, 492, 521, 562, 596, 641, 709, 750, 775, 795, 840, 870, 921, 941, 959, 985, 1015, 1056, 1068, 1095, 1117, 1141, 1147, 1165, 1176, 1189, 1217, 1248, 1282, 1292, 1312, 1327, 1340, 1345, 1376, 1381, 1403, 1409, 1418, 1435, 1464, 1483, 1493, 1497, 1505, 1508, 1528, 1764, 1811, 2916, 2975, 2984, 3014, 3024, 3026, 3058, 3071, 3078, 3081, 3101, 3113, 3128, 3530, 3771
Zero-point energy: 6.539 eV
Entropy at 298.15 K (vibrations below 60 cm^-1 counted as 60): 478.6 J/(mol K)
Rotational constants (GHz): 1.444, 0.471, 0.429